Calculated proton affinities (gas phase, 298.15 K, ±0.5 kcal/mol)

C=Cc1cccc2c1NCCCC2OC(F)(F)F:

ion formed: atom, proton affinity (kcal/mol)
C=Cc1cccc2c1[NH2+]CCCC2OC(F)(F)F: N, 225.6

CCN=CCC=O:

CC[NH+]=CCC=O: N, 226.7